Conformers, computed (gas phase, atoms numbered as in the SMILES, hydrogens last, ±0.4 kJ/mol):

**Clc1ccc(C[P@H]c2ccc(Cl)cc2)cc1**

| conformer | shape | energy above the lowest (kJ/mol) |
| --- | --- | --- |
| 1 | C4-C5-C6-P7 -95°; C5-C6-P7-C8 47°; C6-P7-C8-C9 -85° | 0.0 |
| 2 | C4-C5-C6-P7 -77°; C5-C6-P7-C8 -67°; C6-P7-C8-C9 -80° | 3.0 |
| 3 | C4-C5-C6-P7 80°; C5-C6-P7-C8 168°; C6-P7-C8-C9 -78° | 8.3 |

**Clc1ccc([P@H]COc2ccccc2)cc1**

| conformer | shape | energy above the lowest (kJ/mol) |
| --- | --- | --- |
| 1 | C4-C5-P6-C7 74°; C5-P6-C7-O8 -51°; P6-C7-O8-C9 93°; C7-O8-C9-C10 3° | 0.0 |
| 2 | C4-C5-P6-C7 -103°; C5-P6-C7-O8 -46°; P6-C7-O8-C9 -76°; C7-O8-C9-C10 -10° | 0.1 |
| 3 | C4-C5-P6-C7 -101°; C5-P6-C7-O8 -45°; P6-C7-O8-C9 -76°; C7-O8-C9-C10 -11° | 0.1 |
| 4 | C4-C5-P6-C7 -103°; C5-P6-C7-O8 -49°; P6-C7-O8-C9 95°; C7-O8-C9-C10 179° | 0.1 |
| 5 | C4-C5-P6-C7 -104°; C5-P6-C7-O8 -55°; P6-C7-O8-C9 178°; C7-O8-C9-C10 0° | 0.7 |

**FC(F)(F)C[P@H]Cl**

| conformer | shape | energy above the lowest (kJ/mol) |
| --- | --- | --- |
| 1 | F1-C2-C5-P6 -62°; C2-C5-P6-Cl7 169° | 0.0 |
| 2 | F1-C2-C5-P6 -179°; C2-C5-P6-Cl7 -90° | 0.1 |
| 3 | F1-C2-C5-P6 177°; C2-C5-P6-Cl7 69° | 0.3 |

10
FC(F)(F)C[P@H]Cl conformer 1, 0.0 kJ/mol
F -1.00 -0.90 -1.40
C 0.15 -1.04 -0.71
F 1.15 -0.81 -1.57
F 0.23 -2.31 -0.33
C 0.20 -0.11 0.47
P 0.13 1.68 -0.03
Cl -0.15 2.46 1.85
H 1.14 -0.28 0.99
H -0.62 -0.35 1.14
H -1.23 1.66 -0.40

10
FC(F)(F)C[P@H]Cl conformer 2, 0.1 kJ/mol
F 2.20 0.77 -0.24
C 1.12 0.06 -0.58
F 1.53 -1.19 -0.83
F 0.65 0.57 -1.72
C 0.09 0.09 0.52
P -1.43 -0.90 0.12
Cl -2.58 0.54 -0.80
H 0.54 -0.35 1.40
H -0.16 1.13 0.73
H -1.97 -0.72 1.41

10
FC(F)(F)C[P@H]Cl conformer 3, 0.3 kJ/mol
F -0.86 -0.23 2.09
C -0.26 -0.50 0.92
F -1.01 -1.41 0.30
F 0.91 -1.08 1.21
C -0.08 0.76 0.12
P 0.80 0.65 -1.51
Cl -0.56 -0.39 -2.64
H -1.05 1.21 -0.05
H 0.50 1.44 0.73
H 1.62 -0.45 -1.17

**FC(F)(F)C[P@H]S**

| conformer | shape | energy above the lowest (kJ/mol) |
| --- | --- | --- |
| 1 | F1-C2-C5-P6 62°; C2-C5-P6-S7 66°; C5-P6-S7-H11 128° | 0.0 |
| 2 | F1-C2-C5-P6 59°; C2-C5-P6-S7 -92°; C5-P6-S7-H11 111° | 1.5 |
| 3 | F1-C2-C5-P6 -180°; C2-C5-P6-S7 170°; C5-P6-S7-H11 117° | 1.6 |
| 4 | F1-C2-C5-P6 -62°; C2-C5-P6-S7 71°; C5-P6-S7-H11 -56° | 2.3 |
| 5 | F1-C2-C5-P6 59°; C2-C5-P6-S7 -92°; C5-P6-S7-H11 -53° | 8.4 |

11
FC(F)(F)C[P@H]S conformer 1, 0.0 kJ/mol
F 0.38 0.30 -2.09
C -0.07 0.94 -1.00
F 1.00 1.46 -0.38
F -0.82 1.96 -1.42
C -0.86 0.02 -0.11
P 0.01 -1.45 0.61
S 1.41 -0.54 1.90
H -1.69 -0.36 -0.71
H -1.28 0.61 0.71
H 0.88 -1.66 -0.48
H 1.04 -1.28 2.96

11
FC(F)(F)C[P@H]S conformer 2, 1.5 kJ/mol
F -0.97 1.41 0.74
C -1.27 0.59 -0.28
F -2.23 -0.24 0.15
F -1.79 1.34 -1.25
C -0.06 -0.16 -0.77
P 0.72 -1.20 0.57
S 2.18 0.11 1.36
H 0.64 0.55 -1.19
H -0.40 -0.84 -1.55
H 1.62 -1.83 -0.32
H 1.55 0.27 2.53

11
FC(F)(F)C[P@H]S conformer 3, 1.6 kJ/mol
F -1.03 2.10 1.28
C -1.13 0.91 0.69
F -1.73 0.08 1.56
F -1.96 1.05 -0.35
C 0.21 0.39 0.26
P 0.11 -1.27 -0.57
S 2.08 -1.40 -1.30
H 0.83 0.28 1.15
H 0.67 1.14 -0.39
H -0.45 -0.80 -1.77
H 2.40 -2.47 -0.56

11
FC(F)(F)C[P@H]S conformer 4, 2.3 kJ/mol
F -1.31 0.11 1.02
C -0.48 0.99 0.46
F -1.20 2.10 0.22
F 0.43 1.31 1.39
C 0.16 0.48 -0.80
P 1.26 -1.01 -0.68
S -0.06 -2.61 -0.32
H 0.78 1.30 -1.19
H -0.62 0.28 -1.52
H 1.72 -0.79 0.63
H -0.68 -2.16 0.78

**FC(F)(F)C[P@H][SiH3]**

| conformer | shape | energy above the lowest (kJ/mol) |
| --- | --- | --- |
| 1 | F1-C2-C5-P6 174°; C2-C5-P6-Si7 48° | 0.0 |
| 2 | F1-C2-C5-P6 -179°; C2-C5-P6-Si7 176° | 1.2 |
| 3 | F1-C2-C5-P6 -59°; C2-C5-P6-Si7 -79° | 1.9 |

13
FC(F)(F)C[P@H][SiH3] conformer 1, 0.0 kJ/mol
F -1.91 1.97 0.84
C -1.14 0.89 0.66
F -1.70 0.18 -0.33
F -1.24 0.16 1.78
C 0.28 1.27 0.35
P 1.56 -0.07 0.22
Si 0.62 -1.61 -1.13
H 0.60 1.96 1.12
H 0.26 1.82 -0.59
H 1.27 -0.73 1.43
H 0.29 -0.94 -2.40
H -0.57 -2.28 -0.58
H 1.68 -2.61 -1.36

13
FC(F)(F)C[P@H][SiH3] conformer 2, 1.2 kJ/mol
F -1.19 1.21 2.59
C -0.50 0.20 2.07
F 0.62 0.07 2.78
F -1.22 -0.91 2.26
C -0.22 0.43 0.61
P 0.73 -0.98 -0.17
Si 0.72 -0.17 -2.26
H 0.39 1.33 0.54
H -1.17 0.62 0.12
H -0.38 -1.83 -0.39
H 1.17 -1.24 -3.17
H -0.62 0.30 -2.67
H 1.66 0.96 -2.31

13
FC(F)(F)C[P@H][SiH3] conformer 3, 1.9 kJ/mol
F -0.23 -1.60 -2.06
C 0.55 -0.63 -1.57
F -0.08 0.54 -1.79
F 1.67 -0.61 -2.30
C 0.85 -0.82 -0.11
P -0.69 -0.88 0.95
Si -1.16 1.32 1.09
H 1.53 -0.02 0.19
H 1.37 -1.77 -0.01
H 0.01 -0.89 2.17
H -2.06 1.72 -0.00
H 0.07 2.13 1.05
H -1.85 1.52 2.39

**FC(F)(F)OCP**

| conformer | shape | energy above the lowest (kJ/mol) |
| --- | --- | --- |
| 1 | F1-C2-O5-C6 -60°; C2-O5-C6-P7 -179°; O5-C6-P7-H10 48° | 0.0 |
| 2 | F1-C2-O5-C6 -62°; C2-O5-C6-P7 -108°; O5-C6-P7-H10 -44° | 3.9 |
| 3 | F1-C2-O5-C6 -60°; C2-O5-C6-P7 175°; O5-C6-P7-H10 177° | 6.0 |
| 4 | F1-C2-O5-C6 -179°; C2-O5-C6-P7 87°; O5-C6-P7-H10 167° | 8.0 |
| 5 | F1-C2-O5-C6 -57°; C2-O5-C6-P7 105°; O5-C6-P7-H10 81° | 9.8 |

11
FC(F)(F)OCP conformer 1, 0.0 kJ/mol
F 1.83 -1.36 -0.21
C 0.70 -1.17 -0.89
F 0.97 -1.21 -2.18
F -0.10 -2.21 -0.59
O 0.12 0.01 -0.62
C -0.23 0.20 0.76
P -1.03 1.84 1.02
H 0.67 0.15 1.38
H -0.92 -0.58 1.08
H -1.94 1.73 -0.04
H -0.09 2.59 0.28

11
FC(F)(F)OCP conformer 2, 3.9 kJ/mol
F 2.17 0.47 0.71
C 1.16 -0.40 0.88
F 0.36 0.14 1.81
F 1.66 -1.52 1.36
O 0.52 -0.67 -0.26
C -0.13 0.45 -0.88
P -1.97 0.44 -0.77
H 0.15 0.41 -1.93
H 0.25 1.38 -0.47
H -2.13 -0.93 -1.09
H -2.05 0.23 0.62

11
FC(F)(F)OCP conformer 3, 6.0 kJ/mol
F -0.85 -1.20 1.86
C -1.29 -1.03 0.61
F -1.90 -2.13 0.22
F -2.19 -0.04 0.65
O -0.29 -0.78 -0.25
C 0.47 0.41 0.04
P 1.86 0.45 -1.19
H 0.89 0.33 1.04
H -0.18 1.28 -0.02
H 2.35 1.69 -0.73
H 1.12 1.04 -2.24

11
FC(F)(F)OCP conformer 4, 8.0 kJ/mol
F -0.81 -2.71 -0.21
C -0.77 -1.42 0.06
F -0.33 -1.27 1.32
F -2.02 -0.95 0.03
O 0.03 -0.83 -0.84
C 0.20 0.59 -0.66
P 1.58 1.00 0.52
H -0.75 1.05 -0.40
H 0.49 0.95 -1.65
H 1.60 2.36 0.16
H 0.79 1.22 1.67